Reaction energies, calculated (gas phase, 298.15 K, from a machine-learned potential, ±0.03 eV)

reaction	heat of reaction (eV)	ΔG (eV)
CCNC(=O)C(N)C(C)C + C (methane) ⇌ CC(C)C(C)N + CCNC=O	0.478	0.366
NC(=O)c1ccccc1Cl + O[N+](=O)[O-] (nitric acid) ⇌ NC(=O)c1cc([N+](=O)[O-])ccc1Cl + O (water)	-1.226	-1.170
N#Cc1cscc1C(N)=O + ClCl (chlorine) ⇌ N#Cc1csc(Cl)c1C(N)=O + Cl (hydrogen chloride)	-0.898	-0.877
CC(=O)Nc1ccc2ccc(S(C)(=O)=O)nc2c1 + ClCl (chlorine) ⇌ CC(=O)Nc1ccc2ccc(S(=O)(=O)CCl)nc2c1 + Cl (hydrogen chloride)	-1.008	-0.969
COC(=O)CNC(=O)c1cccc(N(C)C)c1 + O[N+](=O)[O-] (nitric acid) ⇌ COC(=O)CNC(=O)c1cc(N(C)C)ccc1[N+](=O)[O-] + O (water)	-1.168	-1.103
CC(=O)OC1CC(N)OC1=O + ClCl (chlorine) ⇌ NC1CC(OC(=O)CCl)C(=O)O1 + Cl (hydrogen chloride)	-0.955	-0.951
N#CCCC[N+](=O)[O-] + ClCl (chlorine) ⇌ N#CC(Cl)CC[N+](=O)[O-] + Cl (hydrogen chloride)	-1.021	-0.992
CC(=O)COC(=O)C(O)C(C)(C)C + NO (hydroxylamine) ⇌ CC(COC(=O)C(O)C(C)(C)C)=NO + O (water)	-0.492	-0.433
C=CCC1CCO1 + BrBr (bromine) ⇌ BrCC(Br)CC1CCO1	-1.271	-0.779
Nc1cc2ccccc2o1 + O[N+](=O)[O-] (nitric acid) ⇌ Nc1cc2ccc([N+](=O)[O-])cc2o1 + O (water)	-1.389	-1.328
CC(=O)OC1CCCC(C(=O)O)O1 ⇌ CC(=O)OC1CCCCO1 + O=C=O (carbon dioxide)	-0.230	-0.743